## Enthalpies of homolysis (calculated, isolated molecules, 298.15 K, from a machine-learned potential, ±0.6 kcal/mol)

### CC#Cc1cccc(-c2ccc(OC)cc2)c1

bond: radicals formed, enthalpy of homolysis (kcal/mol)
C-C: [C]#CC + COc1ccc(-c2c[c]ccc2)cc1, 139.4
C-C: [CH3] + [C]#Cc1cccc(-c2ccc(OC)cc2)c1, 123.0
C-C: CC#Cc1c[c]ccc1 + COc1cc[c]cc1, 119.1
C-H: CC#Cc1[c]ccc(-c2ccc(OC)cc2)c1 + [H], 114.1
C-H: CC#Cc1[c]c(-c2ccc(OC)cc2)ccc1 + [H], 113.5
C-H: CC#Cc1cc[c]c(-c2ccc(OC)cc2)c1 + [H], 112.7
C-H: CC#Cc1c[c]cc(-c2ccc(OC)cc2)c1 + [H], 112.7
C-H: CC#Cc1cccc(-c2c[c]c(OC)cc2)c1 + [H], 112.5
C-H: CC#Cc1cccc(-c2[c]cc(OC)cc2)c1 + [H], 112.4
C-O: CC#Cc1cccc(-c2cc[c]cc2)c1 + C[O], 102.0
C-H: [CH2]Oc1ccc(-c2cccc(C#CC)c2)cc1 + [H], 97.5
C-H: [CH2]C#Cc1cccc(-c2ccc(OC)cc2)c1 + [H], 88.3
C-O: CC#Cc1cccc(-c2ccc([O])cc2)c1 + [CH3], 63.1

### CC#Cc1cccc(-c2ccco2)c1

C-C: [C]#CC + [c]1cccc(-c2ccco2)c1, 139.5
C-C: CC#Cc1c[c]ccc1 + [c]1ccco1, 127.7
C-C: [CH3] + [C]#Cc1cccc(-c2ccco2)c1, 123.4
C-H: CC#Cc1cccc(-c2c[c]co2)c1 + [H], 119.9
C-H: CC#Cc1cccc(-c2cc[c]o2)c1 + [H], 119.9
C-H: CC#Cc1cccc(-c2[c]cco2)c1 + [H], 119.7
C-H: CC#Cc1[c]ccc(-c2ccco2)c1 + [H], 114.2
C-H: CC#Cc1[c]c(-c2ccco2)ccc1 + [H], 113.9
C-H: CC#Cc1cc[c]c(-c2ccco2)c1 + [H], 113.1
C-H: CC#Cc1c[c]cc(-c2ccco2)c1 + [H], 112.8
C-H: [CH2]C#Cc1cccc(-c2ccco2)c1 + [H], 88.3

### CC#Cc1cccc(C=O)c1

C-C: [C]#CC + O=Cc1c[c]ccc1, 139.5
C-C: [CH3] + [C]#Cc1cccc(C=O)c1, 124.5
C-H: CC#Cc1[c]c(C=O)ccc1 + [H], 114.5
C-H: CC#Cc1[c]ccc(C=O)c1 + [H], 113.9
C-H: CC#Cc1cc[c]c(C=O)c1 + [H], 113.9
C-H: CC#Cc1c[c]cc(C=O)c1 + [H], 112.9
C-C: CC#Cc1c[c]ccc1 + [CH]=O, 99.0
C-H: CC#Cc1cccc([C]=O)c1 + [H], 91.1
C-H: [CH2]C#Cc1cccc(C=O)c1 + [H], 88.8